Bond strengths (computed, gas phase, 298.15 K, ±0.018 eV)

**CSSCP(C)C**

bond: radicals formed, bond dissociation enthalpy (eV)
C-S: [CH3] + CP(C)CS[S], 2.537
S-S: C[S] + CP(C)C[S], 2.765
C-S: CS[S] + [CH2]P(C)C, 2.359
C-P: [CH2]SSC + C[P]C, 2.949
C-P: C[P]CSSC + [CH3], 3.243
C-H: [CH2]SSCP(C)C + [H], 4.148
C-H: CSS[CH]P(C)C + [H], 3.924
C-H: [CH2]P(C)CSSC + [H], 4.222

**CSSCS**

C-S: [CH3] + [S]SCS, 2.553
S-S: C[S] + [S]CS, 2.808
C-S: CS[S] + [CH2]S, 2.262
C-S: [CH2]SSC + [SH], 2.971
C-H: [CH2]SSCS + [H], 4.141
C-H: CSS[CH]S + [H], 3.841
S-H: CSSC[S] + [H], 3.753